## Calculated conformers (isolated molecules, atoms numbered as in the SMILES, hydrogens last, ±0.1 kcal/mol)

### CC(=O)N[C@H]1C[C@H](O)OC1=O

{"conformer": "1", "shape": "C1-C2-N4-C5 173°; C2-N4-C5-C6 73°; C6-C7-O8-H20 -177°", "relative_energy_kcal_per_mol": 0.00}
{"conformer": "2", "shape": "C1-C2-N4-C5 174°; C2-N4-C5-C6 72°; C6-C7-O8-H20 -177°", "relative_energy_kcal_per_mol": 0.11}
{"conformer": "3", "shape": "C1-C2-N4-C5 171°; C2-N4-C5-C6 74°; C6-C7-O8-H20 -177°", "relative_energy_kcal_per_mol": 0.19}
{"conformer": "4", "shape": "C1-C2-N4-C5 -170°; C2-N4-C5-C6 -68°; C6-C7-O8-H20 -175°", "relative_energy_kcal_per_mol": 1.00}
{"conformer": "5", "shape": "C1-C2-N4-C5 -172°; C2-N4-C5-C6 -64°; C6-C7-O8-H20 174°", "relative_energy_kcal_per_mol": 1.86}

### CC(=O)N[C@H]1C[C@@H](O)OC1=O

{"conformer": "1", "shape": "C1-C2-N4-C5 -172°; C2-N4-C5-C6 -64°; C6-C7-O8-H20 50°; hydrogen bond O8-H···O3 1.86 Å", "relative_energy_kcal_per_mol": 0.00}
{"conformer": "2", "shape": "C1-C2-N4-C5 172°; C2-N4-C5-C6 75°; C6-C7-O8-H20 -174°", "relative_energy_kcal_per_mol": 2.44}
{"conformer": "3", "shape": "C1-C2-N4-C5 171°; C2-N4-C5-C6 74°; C6-C7-O8-H20 49°", "relative_energy_kcal_per_mol": 3.12}
{"conformer": "4", "shape": "C1-C2-N4-C5 173°; C2-N4-C5-C6 74°; C6-C7-O8-H20 177°", "relative_energy_kcal_per_mol": 4.06}

### CC(=O)N[C@H]1C[C@H]([N+](=O)[O-])C(=O)O1

{"conformer": "1", "shape": "C1-C2-N4-C5 -169°; C2-N4-C5-C6 -57°; C6-C7-N8-O9 131°", "relative_energy_kcal_per_mol": 0.00}
{"conformer": "2", "shape": "C1-C2-N4-C5 -171°; C2-N4-C5-C6 -56°; C6-C7-N8-O9 133°", "relative_energy_kcal_per_mol": 0.01}
{"conformer": "3", "shape": "C1-C2-N4-C5 168°; C2-N4-C5-C6 151°; C6-C7-N8-O9 132°", "relative_energy_kcal_per_mol": 2.47}
{"conformer": "4", "shape": "C1-C2-N4-C5 -14°; C2-N4-C5-C6 166°; C6-C7-N8-O9 131°", "relative_energy_kcal_per_mol": 2.98}
{"conformer": "5", "shape": "C1-C2-N4-C5 171°; C2-N4-C5-C6 68°; C6-C7-N8-O9 -54°", "relative_energy_kcal_per_mol": 3.35}

### CC(=O)N[C@H]1C[C@@H]([N+](=O)[O-])C(=O)O1

{"conformer": "1", "shape": "C1-C2-N4-C5 171°; C2-N4-C5-C6 152°; C6-C7-N8-O9 43°; hydrogen bond N4-H···O9 2.17 Å", "relative_energy_kcal_per_mol": 0.00}
{"conformer": "2", "shape": "C1-C2-N4-C5 175°; C2-N4-C5-C6 150°; C6-C7-N8-O9 -138°; hydrogen bond N4-H···O10 2.17 Å", "relative_energy_kcal_per_mol": 0.06}
{"conformer": "3", "shape": "C1-C2-N4-C5 173°; C2-N4-C5-C6 149°; C6-C7-N8-O9 -136°", "relative_energy_kcal_per_mol": 2.04}
{"conformer": "4", "shape": "C1-C2-N4-C5 -14°; C2-N4-C5-C6 166°; C6-C7-N8-O9 -143°; hydrogen bond N4-H···O10 2.22 Å", "relative_energy_kcal_per_mol": 3.00}
{"conformer": "5", "shape": "C1-C2-N4-C5 -14°; C2-N4-C5-C6 168°; C6-C7-N8-O9 -137°", "relative_energy_kcal_per_mol": 3.97}

### CC(=O)N[C@H]1C[C@H](c2ccccc2)C(=O)O1

{"conformer": "1", "shape": "C1-C2-N4-C5 -169°; C2-N4-C5-C6 -53°; C6-C7-C8-C9 -73°", "relative_energy_kcal_per_mol": 0.00}
{"conformer": "2", "shape": "C1-C2-N4-C5 170°; C2-N4-C5-C6 149°; C6-C7-C8-C9 174°", "relative_energy_kcal_per_mol": 0.56}
{"conformer": "3", "shape": "C1-C2-N4-C5 169°; C2-N4-C5-C6 80°; C6-C7-C8-C9 11°", "relative_energy_kcal_per_mol": 0.94}
{"conformer": "4", "shape": "C1-C2-N4-C5 171°; C2-N4-C5-C6 78°; C6-C7-C8-C9 8°", "relative_energy_kcal_per_mol": 1.02}
{"conformer": "5", "shape": "C1-C2-N4-C5 -171°; C2-N4-C5-C6 -49°; C6-C7-C8-C9 -177°", "relative_energy_kcal_per_mol": 1.09}

### CC(=O)N[C@H]1C[C@H](c2ccccc2)OC1=O

{"conformer": "1", "shape": "C1-C2-N4-C5 171°; C2-N4-C5-C6 74°; C6-C7-C8-C9 -115°", "relative_energy_kcal_per_mol": 0.00}
{"conformer": "2", "shape": "C1-C2-N4-C5 172°; C2-N4-C5-C6 74°; C6-C7-C8-C9 65°", "relative_energy_kcal_per_mol": 0.19}
{"conformer": "3", "shape": "C1-C2-N4-C5 168°; C2-N4-C5-C6 75°; C6-C7-C8-C9 -87°", "relative_energy_kcal_per_mol": 2.64}